# Computed geometry and vibrations (gas phase, Å, at the energy minimum)

## OB(O)[C@@H]1CCN[C@@H]2[C@H]3NCCC[C@H]3[C@@H]21, C10H19BN2O2

34
OB(O)[C@@H]1CCN[C@@H]2[C@H]3NCCC[C@H]3[C@@H]21
H 1.7291 0.2687 2.0784
H 0.5263 -2.2182 1.2585
C 0.5827 -0.5918 -2.8384
H -0.3371 -1.1716 -2.7207
H -0.6182 -0.8555 3.3897
C -1.4928 0.3431 1.0817
B -2.3209 1.3175 0.1551
H -0.9348 -1.1113 -0.3984
C 0.5360 0.6618 -1.9702
C 0.6791 0.3369 -0.4926
H 0.8908 -2.5114 -0.9493
O -2.8920 0.8093 -0.9738
H -2.0772 2.9337 1.2184
C 0.6884 -1.1550 1.0621
H -3.3813 1.4788 -1.4570
H 0.3908 0.4501 3.9943
H -0.2600 1.8552 2.0514
H -2.2071 -0.4120 1.4393
N 1.7046 -1.9192 -1.0572
H -0.3847 1.2208 -2.1474
H 1.3648 1.3133 -2.2644
H -1.6753 1.3677 2.9819
H 1.8410 -2.3398 -3.0853
H 2.6986 -0.8978 -2.5660
C 1.7697 -1.4626 -2.4424
C -0.8828 0.9950 2.3257
O -2.5063 2.6481 0.4112
H 0.9571 1.2390 0.0583
C -0.4362 -0.4154 0.2777
H 0.6505 -0.3131 -3.8917
C -0.0094 0.0008 3.0854
C 1.6418 -0.8254 -0.0975
H 2.6575 -0.5396 0.1887
N 1.1074 -0.5003 2.2946

Frequencies (harmonic, cm-1): 28, 67, 82, 123, 143, 172, 238, 255, 288, 310, 326, 356, 393, 447, 458, 472, 477, 511, 539, 581, 610, 637, 670, 722, 741, 764, 796, 830, 864, 875, 881, 908, 929, 958, 969, 981, 1007, 1019, 1030, 1037, 1042, 1060, 1085, 1094, 1126, 1151, 1171, 1179, 1185, 1196, 1221, 1244, 1248, 1261, 1268, 1286, 1296, 1317, 1332, 1338, 1346, 1362, 1369, 1376, 1382, 1387, 1393, 1395, 1409, 1427, 1482, 1486, 1489, 1494, 1499, 1504, 1510, 2976, 2990, 3014, 3020, 3022, 3025, 3026, 3028, 3042, 3045, 3068, 3069, 3076, 3085, 3087, 3518, 3518, 3850, 3879
Zero-point energy: 791.0 kJ/mol
Entropy at 298.15 K (vibrations below 60 cm^-1 counted as 60): 477.2 J/(mol K)
Rotational constants (GHz): 0.813, 0.539, 0.364

## OB(O)[C@@H]1CCN[C@@H]2[C@H]3NCCC[C@H]3[C@H]21, C10H19BN2O2

34
OB(O)[C@@H]1CCN[C@@H]2[C@H]3NCCC[C@H]3[C@H]21
H 2.6397 0.2496 -2.9428
C -1.1175 -0.5748 0.5092
H 2.7296 0.7102 -1.2375
B -1.1775 2.5439 -1.2476
C 0.9412 1.3670 -2.2290
H -2.1877 -0.7758 0.4172
H 0.5873 1.8890 -0.1678
N 0.2899 -2.6734 1.2422
H 0.6896 -2.7467 3.2732
H 2.3180 -1.6286 -1.5183
H 1.4325 -1.4002 2.4341
H -2.5286 1.4968 -0.3213
O -2.4453 2.3384 -0.7723
C 0.5127 -1.9860 2.5137
H -0.3695 -3.4255 1.3876
H -1.6095 0.7230 2.1683
H 1.3973 2.3278 -2.4690
N 1.5384 -1.0015 -1.6766
C -0.8140 0.0345 1.8765
H 1.3733 -0.3597 0.3251
C -0.1936 -1.8139 0.1854
H -0.6623 -2.4272 -0.5840
O -0.9353 3.6978 -1.9293
C -0.0069 1.5156 -1.0143
C 0.7635 -0.8152 -0.4727
H 0.1039 0.6265 1.8334
C -0.6286 -1.0603 2.9241
C 2.0580 0.3340 -2.0253
H -0.4134 -0.6186 3.8986
H 0.3498 1.0684 -3.0985
H -1.7198 4.2485 -1.9846
H -0.9350 -0.3083 -1.6064
C -0.4315 0.0882 -0.7181
H -1.5489 -1.6436 3.0268

Frequencies (harmonic, cm-1): 28, 68, 93, 109, 149, 177, 222, 276, 294, 316, 336, 365, 404, 440, 454, 480, 484, 530, 542, 559, 607, 654, 660, 684, 747, 793, 805, 835, 854, 868, 878, 897, 934, 957, 972, 1004, 1016, 1024, 1037, 1057, 1062, 1075, 1103, 1120, 1133, 1154, 1160, 1174, 1183, 1206, 1217, 1225, 1239, 1259, 1266, 1272, 1298, 1301, 1321, 1349, 1358, 1364, 1372, 1384, 1391, 1393, 1406, 1417, 1434, 1456, 1466, 1484, 1486, 1497, 1502, 1507, 1510, 2930, 2938, 2976, 3016, 3017, 3028, 3028, 3033, 3035, 3069, 3078, 3084, 3084, 3093, 3093, 3508, 3535, 3850, 3866
Zero-point energy: 792.0 kJ/mol
Entropy at 298.15 K (vibrations below 60 cm^-1 counted as 60): 475.9 J/(mol K)
Rotational constants (GHz): 0.933, 0.443, 0.333

## OB(O)[C@@H]1CCNC[C@H]1Cl, C5H11BClNO2

21
OB(O)[C@@H]1CCNC[C@H]1Cl
C 0.1102 -0.8471 0.9916
H 0.6170 -2.3346 -0.4718
C 1.1379 -1.6529 0.2188
O -2.2615 0.3276 2.0307
C 1.2919 0.0303 -1.4831
B -1.7651 0.9182 0.9065
H 1.7360 -2.2570 0.8997
H -2.9214 0.8843 2.4505
H -1.8809 2.4816 -0.2471
H 1.9866 0.6492 -2.0482
H -0.5807 -1.5082 1.5120
C -0.6941 0.0912 0.0715
H 0.8156 1.6373 -0.1440
C 0.2877 0.9110 -0.7594
H 0.7375 -0.6029 -2.1924
Cl -0.5698 1.8838 -2.0216
O -2.2262 2.1582 0.5899
N 2.0229 -0.7358 -0.4888
H -1.2522 -0.5382 -0.6360
H 2.7802 -1.2372 -0.9305
H 0.6285 -0.2588 1.7518

Frequencies (harmonic, cm-1): 37, 87, 171, 183, 242, 269, 317, 357, 369, 435, 449, 486, 532, 577, 628, 667, 753, 782, 826, 876, 914, 957, 1010, 1031, 1046, 1073, 1095, 1104, 1129, 1177, 1188, 1220, 1237, 1265, 1304, 1321, 1347, 1371, 1377, 1407, 1424, 1431, 1481, 1486, 1503, 1511, 2940, 2952, 2986, 3047, 3090, 3094, 3105, 3112, 3549, 3801, 3850
Zero-point energy: 460.4 kJ/mol
Entropy at 298.15 K (vibrations below 60 cm^-1 counted as 60): 408.0 J/(mol K)
Rotational constants (GHz): 1.324, 1.025, 0.604

## OB(O)[C@@H]1CCO[C@@H]([C@@H](O)C2CCCC2)CC1, C12H23BO4

40
OB(O)[C@@H]1CCO[C@@H]([C@@H](O)C2CCCC2)CC1
C 2.7967 2.3146 0.6938
H -0.7517 -2.9570 -1.6058
C 2.0101 0.6983 2.3659
C 0.1795 -1.0639 -1.7141
H -0.4357 -0.3311 1.4080
H 3.2577 2.3576 -0.2925
H 0.5299 1.6786 -0.6573
C 0.4843 1.3005 0.3682
H 2.3151 0.2528 0.2711
O -3.3265 -3.1082 -3.5815
C -2.5693 -0.9816 -0.4590
H -0.8130 -2.2343 -3.2047
H -1.7458 0.9273 -1.0214
C 3.8061 2.2146 1.8333
O -4.3121 -3.1804 -1.4688
H -2.5147 -0.6682 -2.5659
H -2.2910 0.8699 0.6298
B -3.3773 -2.6343 -2.3045
C -0.3654 0.0249 0.3748
H 2.3542 2.5903 3.3689
O -0.1807 2.3275 1.0981
H -4.2925 -2.7994 -0.5907
C -1.7790 0.2878 -0.1350
H 2.4322 -0.3007 2.4682
H -3.9834 -3.7913 -3.7318
H -2.3261 -1.7583 0.2745
C 1.9073 1.0721 0.8621
H 2.1907 3.2137 0.8226
C -2.3483 -1.5109 -1.8815
H 3.5110 1.3487 3.8364
H 0.0140 -0.0636 -2.1247
C -0.9218 -2.0178 -2.1401
H -3.6319 -0.7493 -0.3383
C 2.9389 1.7452 2.9989
H 4.5579 1.4561 1.6018
H -0.1271 2.1031 2.0309
H 1.0395 0.6642 2.8666
H 1.1393 -1.4185 -2.0911
H 4.3254 3.1506 2.0339
O 0.3037 -1.0298 -0.2990

Frequencies (harmonic, cm-1): 13, 27, 32, 49, 67, 98, 132, 148, 192, 222, 236, 265, 272, 283, 288, 296, 342, 386, 392, 433, 473, 509, 526, 538, 540, 582, 596, 609, 654, 656, 762, 787, 830, 847, 852, 877, 882, 923, 928, 936, 954, 982, 990, 1022, 1029, 1033, 1039, 1049, 1053, 1055, 1085, 1100, 1106, 1136, 1150, 1159, 1167, 1200, 1205, 1229, 1244, 1250, 1258, 1272, 1295, 1302, 1308, 1312, 1329, 1337, 1340, 1352, 1353, 1364, 1373, 1381, 1387, 1397, 1402, 1408, 1414, 1420, 1431, 1476, 1491, 1494, 1495, 1498, 1505, 1514, 1523, 2985, 3000, 3014, 3022, 3026, 3030, 3031, 3035, 3039, 3042, 3046, 3047, 3073, 3080, 3081, 3087, 3099, 3100, 3101, 3110, 3813, 3855, 3882
Zero-point energy: 931.6 kJ/mol
Entropy at 298.15 K (vibrations below 60 cm^-1 counted as 60): 558.1 J/(mol K)
Rotational constants (GHz): 1.377, 0.180, 0.173

## OB(O)[C@@H]1CCOC1, C4H9BO3

17
OB(O)[C@@H]1CCOC1
H -1.8867 0.4794 -1.8593
H -0.7158 -1.7833 -0.4840
C -0.9140 0.1617 -1.4808
O 2.1268 -0.0750 -0.2006
H 0.3677 2.0639 0.7786
H -1.3769 1.7687 0.6068
C -0.3784 1.3783 0.3823
H 2.6638 -1.6633 1.5039
H -0.3483 -0.2808 -2.2978
O -0.1841 1.3104 -1.0305
C -0.2284 -0.0718 0.8326
H 1.6680 0.5500 -0.7770
H -0.6528 -0.2484 1.8198
H -2.1058 -0.8403 0.0360
B 1.2813 -0.5353 0.7649
O 1.7453 -1.4396 1.6715
C -1.0618 -0.7745 -0.2664

Frequencies (harmonic, cm-1): 57, 93, 174, 201, 299, 344, 465, 579, 665, 696, 733, 776, 808, 835, 922, 927, 958, 1000, 1034, 1055, 1079, 1108, 1120, 1193, 1214, 1251, 1266, 1290, 1319, 1350, 1387, 1416, 1458, 1512, 1525, 1540, 3005, 3044, 3065, 3095, 3101, 3112, 3121, 3727, 3847
Zero-point energy: 375.4 kJ/mol
Entropy at 298.15 K (vibrations below 60 cm^-1 counted as 60): 365.3 J/(mol K)
Rotational constants (GHz): 3.620, 1.585, 1.448